## Bond dissociation enthalpy by substituent, calculated (gas phase, 298.15 K, machine-learned potential, ±0.6 kcal/mol)

substituent: molecule | product | bond dissociation enthalpy (kcal/mol)
benzyl: CC(C)(C)N1CCC(Cc2ccccc2)CC1=O | CC(C)(C)N1[CH]CC(Cc2ccccc2)CC1=O + [H] | 90.2
H: CC(C)(C)N1CCCCC1=O | CC(C)(C)N1[CH]CCCC1=O + [H] | 90.4
carbamoyl: CC(C)(C)N1CCC(C(N)=O)CC1=O | CC(C)(C)N1[CH]CC(C(N)=O)CC1=O + [H] | 90.6
vinyl: C=CC1CCN(C(C)(C)C)C(=O)C1 | C=CC1C[CH]N(C(C)(C)C)C(=O)C1 + [H] | 90.5
acetyl: CC(=O)C1CCN(C(C)(C)C)C(=O)C1 | CC(=O)C1C[CH]N(C(C)(C)C)C(=O)C1 + [H] | 90.0
formyl: CC(C)(C)N1CCC(C=O)CC1=O | CC(C)(C)N1[CH]CC(C=O)CC1=O + [H] | 90.4
tert-butyl: CC(C)(C)C1CCN(C(C)(C)C)C(=O)C1 | CC(C)(C)C1C[CH]N(C(C)(C)C)C(=O)C1 + [H] | 90.5
ethyl: CCC1CCN(C(C)(C)C)C(=O)C1 | CCC1C[CH]N(C(C)(C)C)C(=O)C1 + [H] | 90.4
acetamido: CC(=O)NC1CCN(C(C)(C)C)C(=O)C1 | CC(=O)NC1C[CH]N(C(C)(C)C)C(=O)C1 + [H] | 90.4
fluoro: CC(C)(C)N1CCC(F)CC1=O | CC(C)(C)N1[CH]CC(F)CC1=O + [H] | 91.0
methylsulfonyl: CC(C)(C)N1CCC(S(C)(=O)=O)CC1=O | CC(C)(C)N1[CH]CC(S(C)(=O)=O)CC1=O + [H] | 91.3
dimethylamino: CN(C)C1CCN(C(C)(C)C)C(=O)C1 | CN(C)C1C[CH]N(C(C)(C)C)C(=O)C1 + [H] | 90.4
hydroxy: CC(C)(C)N1CCC(O)CC1=O | CC(C)(C)N1[CH]CC(O)CC1=O + [H] | 91.1
bromo: CC(C)(C)N1CCC(Br)CC1=O | CC(C)(C)N1[CH]CC(Br)CC1=O + [H] | 90.7
nitro: CC(C)(C)N1CCC([N+](=O)[O-])CC1=O | CC(C)(C)N1[CH]CC([N+](=O)[O-])CC1=O + [H] | 90.5
cyclopropyl: CC(C)(C)N1CCC(C2CC2)CC1=O | CC(C)(C)N1[CH]CC(C2CC2)CC1=O + [H] | 90.4
methoxycarbonyl: COC(=O)C1CCN(C(C)(C)C)C(=O)C1 | COC(=O)C1C[CH]N(C(C)(C)C)C(=O)C1 + [H] | 90.4
isopropyl: CC(C)C1CCN(C(C)(C)C)C(=O)C1 | CC(C)C1C[CH]N(C(C)(C)C)C(=O)C1 + [H] | 90.4
amino: CC(C)(C)N1CCC(N)CC1=O | CC(C)(C)N1[CH]CC(N)CC1=O + [H] | 90.6
acetoxy: CC(=O)OC1CCN(C(C)(C)C)C(=O)C1 | CC(=O)OC1C[CH]N(C(C)(C)C)C(=O)C1 + [H] | 91.1

dimethylamino: COP(=O)(OC)C(C)CCN(C)C | C[CH]P(=O)(OC)OC + [CH2]CN(C)C | 87.8
aminomethyl: COP(=O)(OC)C(C)CCCN | C[CH]P(=O)(OC)OC + [CH2]CCN | 86.4
methyl: CCCC(C)P(=O)(OC)OC | [CH2]CC + C[CH]P(=O)(OC)OC | 86.1
bromo: COP(=O)(OC)C(C)CCBr | C[CH]P(=O)(OC)OC + [CH2]CBr | 85.6
carbamoyl: COP(=O)(OC)C(C)CCC(N)=O | C[CH]P(=O)(OC)OC + [CH2]CC(N)=O | 91.4
cyano: COP(=O)(OC)C(C)CCC#N | C[CH]P(=O)(OC)OC + [CH2]CC#N | 88.3
H: CCC(C)P(=O)(OC)OC | [CH2]C + C[CH]P(=O)(OC)OC | 85.7
fluoro: COP(=O)(OC)C(C)CCF | C[CH]P(=O)(OC)OC + [CH2]CF | 87.8

phenyl: COCCC(O)c1ccccc1 | COCCC([O])c1ccccc1 + [H] | 106.9
4-pyridyl: COCCC(O)c1ccncc1 | COCCC([O])c1ccncc1 + [H] | 107.4
phenoxy: COCCC(O)Oc1ccccc1 | COCCC([O])Oc1ccccc1 + [H] | 109.9
formyl: COCCC(O)C=O | COCCC([O])C=O + [H] | 108.8
ethynyl: C#CC(O)CCOC | C#CC([O])CCOC + [H] | 108.0
H: COCCCO | COCCC[O] + [H] | 105.9
benzyl: COCCC(O)Cc1ccccc1 | COCCC([O])Cc1ccccc1 + [H] | 106.3
4-cyanophenyl: COCCC(O)c1ccc(C#N)cc1 | COCCC([O])c1ccc(C#N)cc1 + [H] | 107.5
4-(trifluoromethyl)phenyl: COCCC(O)c1ccc(C(F)(F)F)cc1 | COCCC([O])c1ccc(C(F)(F)F)cc1 + [H] | 107.3
cyano: COCCC(O)C#N | COCCC([O])C#N + [H] | 109.2
hydroxymethyl: COCCC(O)CO | COCCC([O])CO + [H] | 108.7
tert-butyl: COCCC(O)C(C)(C)C | COCCC([O])C(C)(C)C + [H] | 106.5